Reaction thermochemistry (calculated, isolated molecules, 298.15 K, ±4 kJ/mol)

reaction: type, heat of reaction (kJ/mol), Gibbs energy of reaction (kJ/mol)
C=CC1(C(F)(F)F)CCSC(C#N)(P(C)C)C1 + Cl = CC(Cl)C1(C(F)(F)F)CCSC(C#N)(P(C)C)C1: addition of hydrogen chloride to the C=C bond, -57, -9
C=CC1(C(F)(F)F)CCSC(C#N)(P(C)C)C1 + ClCl = C=CC1(C(F)(F)F)CC(C#N)(P(C)C)SCC1Cl + Cl: chlorination of a saturated carbon, -111, -107
C=CC1(C(F)(F)F)CCSC(C#N)(P(C)C)C1 + O = CC(O)C1(C(F)(F)F)CCSC(C#N)(P(C)C)C1: addition of water to the C=C bond, -42, 7
C=CC1(C(F)(F)F)CCSC(C#N)(P(C)C)C1 + C = C=C + CP(C)C1(C#N)CC(C)(C(F)(F)F)CCS1: exchange of groups with methane, 1, -2
C=CC1(C(F)(F)F)CCSC(C#N)(P(C)C)C1 + [H][H] = CCC1(C(F)(F)F)CCSC(C#N)(P(C)C)C1: hydrogenation of the C=C bond, -135, -97
C=CC1(C(F)(F)F)CCSC(C#N)(P(C)C)C1 + O = CP(C)C1(C#N)CC(CCO)(C(F)(F)F)CCS1: addition of water to the C=C bond, -33, 15
C=CC1(C(F)(F)F)CCSC(C#N)(P(C)C)C1 + O = C=CC1(C(F)(F)F)CCSC(C(N)=O)(P(C)C)C1: addition of water to the C≡N bond, -90, -39